Computed conformers (gas phase, atoms numbered as in the SMILES, hydrogens last, ±0.1 kcal/mol)

**C=C[C@@H](C#CC)N/C=C/C=O**

conformer: shape | ΔE (kcal/mol)
1: C1-C2-C3-C4 -3°; C2-C3-N7-C8 166°; C3-N7-C8-C9 -9°; C8-C9-C10-O11 -180° | 0.00
2: C1-C2-C3-C4 117°; C2-C3-N7-C8 79°; C3-N7-C8-C9 -5°; C8-C9-C10-O11 -179° | 0.61
3: C1-C2-C3-C4 0°; C2-C3-N7-C8 160°; C3-N7-C8-C9 158°; C8-C9-C10-O11 180° | 0.98
4: C1-C2-C3-C4 126°; C2-C3-N7-C8 167°; C3-N7-C8-C9 10°; C8-C9-C10-O11 180° | 1.40
5: C1-C2-C3-C4 9°; C2-C3-N7-C8 -71°; C3-N7-C8-C9 10°; C8-C9-C10-O11 180° | 1.66

**C=C[C@@H](C#CC)N/C=C\CO**

1: C1-C2-C3-C4 -1°; C2-C3-N7-C8 165°; C3-N7-C8-C9 153°; C8-C9-C10-O11 -47°; C9-C10-O11-H24 -47°; hydrogen bond N7-H···O11 2.17 Å | 0.00
2: C1-C2-C3-C4 2°; C2-C3-N7-C8 -65°; C3-N7-C8-C9 -145°; C8-C9-C10-O11 -49°; C9-C10-O11-H24 -46°; hydrogen bond N7-H···O11 2.25 Å | 1.06
3: C1-C2-C3-C4 -126°; C2-C3-N7-C8 76°; C3-N7-C8-C9 -155°; C8-C9-C10-O11 -50°; C9-C10-O11-H24 -47°; hydrogen bond N7-H···O11 2.25 Å | 1.61
4: C1-C2-C3-C4 0°; C2-C3-N7-C8 164°; C3-N7-C8-C9 158°; C8-C9-C10-O11 -47°; C9-C10-O11-H24 175°; hydrogen bond N7-H···O11 2.12 Å | 1.69
5: C1-C2-C3-C4 -2°; C2-C3-N7-C8 167°; C3-N7-C8-C9 146°; C8-C9-C10-O11 98°; C9-C10-O11-H24 -40° | 1.75

**C=C[C@@H](C#CC)N/C=C/COC**

1: C1-C2-C3-C4 -2°; C2-C3-N7-C8 172°; C3-N7-C8-C9 -15°; C8-C9-C10-O11 -118°; C9-C10-O11-C12 65° | 0.00
2: C1-C2-C3-C4 -2°; C2-C3-N7-C8 169°; C3-N7-C8-C9 -12°; C8-C9-C10-O11 114°; C9-C10-O11-C12 -69° | 0.44
3: C1-C2-C3-C4 -1°; C2-C3-N7-C8 172°; C3-N7-C8-C9 141°; C8-C9-C10-O11 115°; C9-C10-O11-C12 -69° | 0.61
4: C1-C2-C3-C4 5°; C2-C3-N7-C8 69°; C3-N7-C8-C9 15°; C8-C9-C10-O11 118°; C9-C10-O11-C12 -69° | 1.49
5: C1-C2-C3-C4 118°; C2-C3-N7-C8 68°; C3-N7-C8-C9 13°; C8-C9-C10-O11 -113°; C9-C10-O11-C12 69° | 1.89

**C=C[C@@H](C#CC)N/C=C\COC**

1: C1-C2-C3-C4 -134°; C2-C3-N7-C8 166°; C3-N7-C8-C9 150°; C8-C9-C10-O11 -39°; C9-C10-O11-C12 -67°; hydrogen bond N7-H···O11 2.08 Å | 0.00
2: C1-C2-C3-C4 2°; C2-C3-N7-C8 -66°; C3-N7-C8-C9 -158°; C8-C9-C10-O11 48°; C9-C10-O11-C12 -179°; hydrogen bond N7-H···O11 2.10 Å | 0.90
3: C1-C2-C3-C4 -1°; C2-C3-N7-C8 167°; C3-N7-C8-C9 141°; C8-C9-C10-O11 -117°; C9-C10-O11-C12 68° | 0.92
4: C1-C2-C3-C4 1°; C2-C3-N7-C8 -67°; C3-N7-C8-C9 -158°; C8-C9-C10-O11 44°; C9-C10-O11-C12 -179°; hydrogen bond N7-H···O11 2.08 Å | 0.94
5: C1-C2-C3-C4 119°; C2-C3-N7-C8 68°; C3-N7-C8-C9 158°; C8-C9-C10-O11 -49°; C9-C10-O11-C12 178°; hydrogen bond N7-H···O11 2.13 Å | 1.42

**C=C[C@@H](C#CC)N/C=C/[SiH3]**

1: C1-C2-C3-C4 -2°; C2-C3-N7-C8 168°; C3-N7-C8-C9 -11° | 0.00
2: C1-C2-C3-C4 113°; C2-C3-N7-C8 82°; C3-N7-C8-C9 -12° | 0.89
3: C1-C2-C3-C4 5°; C2-C3-N7-C8 72°; C3-N7-C8-C9 11° | 0.93
4: C1-C2-C3-C4 1°; C2-C3-N7-C8 -66°; C3-N7-C8-C9 -152° | 1.24
5: C1-C2-C3-C4 125°; C2-C3-N7-C8 164°; C3-N7-C8-C9 14° | 1.48

**C=C[C@@H](C#CC)N/C=C\[SiH3]**

1: C1-C2-C3-C4 0°; C2-C3-N7-C8 165°; C3-N7-C8-C9 152° | 0.00
2: C1-C2-C3-C4 -136°; C2-C3-N7-C8 163°; C3-N7-C8-C9 151° | 0.82
3: C1-C2-C3-C4 -125°; C2-C3-N7-C8 74°; C3-N7-C8-C9 -158° | 0.89
4: C1-C2-C3-C4 122°; C2-C3-N7-C8 -175°; C3-N7-C8-C9 -151° | 1.24
5: C1-C2-C3-C4 122°; C2-C3-N7-C8 63°; C3-N7-C8-C9 -155° | 1.24